# Conformers, computed (isolated molecules, atoms numbered as in the SMILES, hydrogens last, from a machine-learned potential, ±0.4 kJ/mol)

## C=CN1Cc2cnc3occc3c2C[C@H]1OC(F)(F)F

conformer,shape,energy above the lowest (kJ/mol)
1,C1-C2-N3-C4 7°; C14-C15-O16-C17 -173°; C15-O16-C17-F18 45°,0.00
2,C1-C2-N3-C4 9°; C14-C15-O16-C17 -64°; C15-O16-C17-F18 -38°,3.54
3,C1-C2-N3-C4 -146°; C14-C15-O16-C17 -92°; C15-O16-C17-F18 61°,7.46
4,C1-C2-N3-C4 -158°; C14-C15-O16-C17 -165°; C15-O16-C17-F18 51°,10.17

## O=Cc1ccccc1C(O)(O)C1(/C=N/O)CCC1

conformer,shape,energy above the lowest (kJ/mol)
1,O1-C2-C3-C4 -168°; C7-C8-C9-O10 23°; C8-C9-O10-H24 97°; C8-C9-O11-H25 46°; C8-C9-C12-C13 -65°; hydrogen bond O11-H···O1 1.67 Å,0.00
2,O1-C2-C3-C4 -155°; C7-C8-C9-O10 -120°; C8-C9-O10-H24 -161°; C8-C9-O11-H25 59°; C8-C9-C12-C13 69°; hydrogen bond O11-H···O1 1.74 Å,0.42
3,O1-C2-C3-C4 165°; C7-C8-C9-O10 -138°; C8-C9-O10-H24 -46°; C8-C9-O11-H25 -92°; C8-C9-C12-C13 -57°; hydrogen bond O10-H···O1 1.68 Å,1.17
4,O1-C2-C3-C4 16°; C7-C8-C9-O10 -26°; C8-C9-O10-H24 -66°; C8-C9-O11-H25 -164°; C8-C9-C12-C13 -177°; hydrogen bond O11-H···N14 2.22 Å,4.98

## CO[C@]1(Br)C[C@](C(=O)C[N+](=O)[O-])(C(C)C)O1

conformer,shape,energy above the lowest (kJ/mol)
1,C1-O2-C3-Br4 -68°; C5-C6-C7-O8 -59°; C6-C7-C9-N10 163°; C7-C9-N10-O11 -81°; C5-C6-C13-C14 -168°,0.00
2,C1-O2-C3-Br4 -68°; C5-C6-C7-O8 -67°; C6-C7-C9-N10 167°; C7-C9-N10-O11 -82°; C5-C6-C13-C14 -49°,1.62
3,C1-O2-C3-Br4 -70°; C5-C6-C7-O8 -62°; C6-C7-C9-N10 46°; C7-C9-N10-O11 -146°; C5-C6-C13-C14 62°,4.86
4,C1-O2-C3-Br4 65°; C5-C6-C7-O8 -66°; C6-C7-C9-N10 166°; C7-C9-N10-O11 -82°; C5-C6-C13-C14 -48°,9.20

## O=C[C@H](/C=C/O)[C@H]1CO1

conformer,shape,energy above the lowest (kJ/mol)
1,O1-C2-C3-C4 6°; C2-C3-C4-C5 131°; C4-C5-O6-H14 1°; C2-C3-C7-C8 -139°,0.00
2,O1-C2-C3-C4 -150°; C2-C3-C4-C5 114°; C4-C5-O6-H14 0°; C2-C3-C7-C8 -31°,0.16
3,O1-C2-C3-C4 -111°; C2-C3-C4-C5 -101°; C4-C5-O6-H14 -2°; C2-C3-C7-C8 -27°,0.88
4,O1-C2-C3-C4 121°; C2-C3-C4-C5 -26°; C4-C5-O6-H14 1°; C2-C3-C7-C8 96°,1.78
5,O1-C2-C3-C4 122°; C2-C3-C4-C5 129°; C4-C5-O6-H14 -179°; C2-C3-C7-C8 114°,4.26

## O=C[C@H](/C=C\O)[C@H]1CO1

conformer,shape,energy above the lowest (kJ/mol)
1,O1-C2-C3-C4 133°; C2-C3-C4-C5 167°; C4-C5-O6-H14 22°; C2-C3-C7-C8 114°; hydrogen bond O6-H···O9 1.81 Å,0.00
2,O1-C2-C3-C4 -156°; C2-C3-C4-C5 -64°; C4-C5-O6-H14 -11°; C2-C3-C7-C8 -24°; hydrogen bond O6-H···O9 1.83 Å,3.85
3,O1-C2-C3-C4 -86°; C2-C3-C4-C5 68°; C4-C5-O6-H14 -19°; C2-C3-C7-C8 -27°; hydrogen bond O6-H···O1 1.92 Å,4.35
4,O1-C2-C3-C4 74°; C2-C3-C4-C5 -58°; C4-C5-O6-H14 14°; C2-C3-C7-C8 -142°; hydrogen bond O6-H···O1 1.82 Å,4.51

## CO[C@](O)(CC(C)=O)CS(C)(=O)=O

conformer,shape,energy above the lowest (kJ/mol)
1,C1-O2-C3-O4 -53°; O2-C3-O4-H17 -73°; O2-C3-C5-C6 65°; C3-C5-C6-C7 -146°; O2-C3-C9-S10 -179°; hydrogen bond O4-H···O8 1.82 Å,0.00
2,C1-O2-C3-O4 60°; O2-C3-O4-H17 70°; O2-C3-C5-C6 -50°; C3-C5-C6-C7 154°; O2-C3-C9-S10 -61°; hydrogen bond O4-H···O13 1.88 Å,2.33
3,C1-O2-C3-O4 -53°; O2-C3-O4-H17 -78°; O2-C3-C5-C6 58°; C3-C5-C6-C7 -122°; O2-C3-C9-S10 49°; hydrogen bond O4-H···O8 1.89 Å,8.01
4,C1-O2-C3-O4 -62°; O2-C3-O4-H17 -165°; O2-C3-C5-C6 180°; C3-C5-C6-C7 156°; O2-C3-C9-S10 64°; hydrogen bond O4-H···O8 1.98 Å,10.02
5,C1-O2-C3-O4 54°; O2-C3-O4-H17 67°; O2-C3-C5-C6 177°; C3-C5-C6-C7 -103°; O2-C3-C9-S10 -59°; hydrogen bond O4-H···O12 1.86 Å,11.10